## Heats of reaction (calculated, gas phase, 298.15 K, machine-learned potential, ±3 kJ/mol)

reaction: type, heat of reaction (kJ/mol), ΔG (kJ/mol), log10 K
CC(=O)NC(C)CCC(N)=O = CC(=O)NC(C)CCC#N + O: reverse of the addition of water to the C≡N bond, 79.0, 32.1, -5.6
CC(=O)O + CC(N)CCC#N = CC(=O)NC(C)CCC#N + O: reverse of the hydrolysis of the C(=O)-N bond, -25.1, -16.5, 2.9
CC(=O)NC(CCl)CCC#N + Cl = CC(=O)NC(C)CCC#N + ClCl: reverse of the chlorination of a saturated carbon, 114.9, 116.6, -20.4
CC + CC(CCC#N)NC=O = CC(=O)NC(C)CCC#N + C: reverse of the exchange of groups with methane, -41.7, -38.9, 6.8